Isomers of CH5NO3Si, calculated (isolated molecules, 298.15 K, machine-learned potential, ±0.3 kcal/mol):

isomer                ΔH relative to the lowest isomer listed (kcal/mol)
O=[N+]([O-])OC[SiH3]  65.6
O=[N+]([O-])CO[SiH3]  15.3
CO[SiH2][N+](=O)[O-]  0.0